Calculated proton affinities (gas phase, 298.15 K, ±2 kJ/mol):

CSc1coc(OC(C)=O)n1

ion formed,atom,proton affinity (kJ/mol)
CSc1coc(OC(C)=O)[nH+]1,N,919
C[SH+]c1coc(OC(C)=O)n1,S,827

C#CCCC=O

ion formed,atom,proton affinity (kJ/mol)
C#CCCC=[OH+],O,805

NC1CCCCC1C(=O)O

ion formed,atom,proton affinity (kJ/mol)
[NH3+]C1CCCCC1C(=O)O,N,951

C1CC2NSCC2O1

ion formed,atom,proton affinity (kJ/mol)
C1CC2[NH2+]SCC2O1,N,897
C1CC2N[SH+]CC2O1,S,853
C1CC2NSCC2[OH+]1,O,831

NC1CCC(=O)C(C(=O)O)C1

ion formed,atom,proton affinity (kJ/mol)
[NH3+]C1CCC(=O)C(C(=O)O)C1,N,929
NC1CCC(=[OH+])C(C(=O)O)C1,O,867

O=C(O)C(NC1CO1)C1CO1

ion formed,atom,proton affinity (kJ/mol)
O=C(O)C([NH2+]C1CO1)C1CO1,N,901
O=C(O)C(NC1CO1)C1C[OH+]1,O,865
OC(=[OH+])C(NC1CO1)C1CO1,O,862

Brc1cc(Br)[nH]n1

ion formed,atom,proton affinity (kJ/mol)
Brc1cc(Br)[nH+][nH]1,N,864

CN1CCC(Cl)C1

ion formed,atom,proton affinity (kJ/mol)
C[NH+]1CCC(Cl)C1,N,951

NS(=O)(=O)Cc1ccccc1

ion formed,atom,proton affinity (kJ/mol)
NS(=O)(=[OH+])Cc1ccccc1,O,814